Vibrations (calculated, isolated molecules, harmonic):

N[C@H]1NCS[C@]1(CO[C@@H]1CCC[C@H](O[C@@H](O)Cl)C1)C(F)(F)F, C12H20ClF3N2O3S

Vibrational wavenumbers, cm⁻¹: 12, 19, 37, 51, 71, 77, 87, 100, 136, 137, 164, 191, 198, 214, 242, 271, 272, 286, 310, 313, 320, 347, 365, 372, 398, 406, 414, 437, 473, 486, 498, 507, 535, 539, 559, 571, 615, 624, 653, 722, 747, 756, 810, 840, 853, 864, 873, 894, 920, 941, 966, 972, 977, 988, 1012, 1048, 1056, 1076, 1081, 1089, 1091, 1126, 1134, 1142, 1158, 1165, 1185, 1188, 1196, 1204, 1216, 1237, 1256, 1276, 1288, 1289, 1294, 1295, 1314, 1328, 1347, 1352, 1355, 1365, 1379, 1392, 1394, 1411, 1417, 1420, 1428, 1437, 1483, 1488, 1492, 1495, 1498, 1513, 1516, 1664, 2996, 3025, 3037, 3038, 3042, 3064, 3077, 3082, 3086, 3091, 3100, 3102, 3106, 3132, 3133, 3150, 3496, 3561, 3586, 3836
Zero-point energy: 212.7 kcal/mol
Entropy at 298.15 K (vibrations below 60 cm^-1 counted as 60): 644.2 J/(mol K)
Rotational constants (GHz): 0.376, 0.151, 0.123

N[C@H]1O[C@H](/C=N/O)CS1, C4H8N2O2S

Vibrational wavenumbers, cm⁻¹: 63, 90, 106, 173, 268, 315, 349, 369, 417, 430, 456, 534, 582, 636, 752, 780, 798, 901, 935, 957, 993, 1025, 1069, 1118, 1158, 1182, 1187, 1241, 1272, 1335, 1346, 1361, 1420, 1456, 1482, 1648, 1706, 3039, 3068, 3117, 3136, 3140, 3514, 3616, 3843
Zero-point energy: 83.5 kcal/mol
Entropy at 298.15 K (vibrations below 60 cm^-1 counted as 60): 399.0 J/(mol K)
Rotational constants (GHz): 3.232, 0.708, 0.623